## Bonds broken and formed (calculated, isolated molecules, 298.15 K, bond dissociation enthalpies in kJ/mol, from a machine-learned potential, ±1.9 kJ/mol)

CN(C=O)CC=O + O → O=CCO + CNC=O: ΔH 30.6 kJ/mol
  broken: C-N in CN(C=O)CC=O 357.7, O-H in O 496.4
  formed: C-O in O=CCO 369.5, N-H in CNC=O 454.0